# Computed bond strengths (isolated molecules, 298.15 K, ±2 kJ/mol)

## CS(=O)(=O)C1CCC(=O)C(F)C1

| bond | radicals formed | bond dissociation enthalpy (kJ/mol) |
| --- | --- | --- |
| C-H | [CH2]S(=O)(=O)C1CCC(=O)C(F)C1 + [H] | 436.3 |
| C-F | CS(=O)(=O)C1C[CH]C(=O)CC1 + [F] | 430.7 |
| C-H | CS(=O)(=O)C1[CH]C(F)C(=O)CC1 + [H] | 417.5 |
| C-H | CS(=O)(=O)C1[CH]CC(=O)C(F)C1 + [H] | 416.7 |
| C-H | CS(=O)(=O)[C]1CCC(=O)C(F)C1 + [H] | 408.4 |
| C-H | CS(=O)(=O)C1C[CH]C(=O)C(F)C1 + [H] | 391.3 |
| C-H | CS(=O)(=O)C1CCC(=O)[C](F)C1 + [H] | 373.2 |
| C-S | [CH3] + O=C1CCC([S](=O)=O)CC1F | 300.9 |
| C-S | C[S](=O)=O + O=C1CC[CH]CC1F | 297.0 |

## C#CC1CCCC(Cl)C1

| bond | radicals formed | bond dissociation enthalpy (kJ/mol) |
| --- | --- | --- |
| C-H | [C]#CC1CCCC(Cl)C1 + [H] | 556.8 |
| C-C | [C]#C + ClC1C[CH]CCC1 | 518.6 |
| C-H | C#CC1[CH]CCC(Cl)C1 + [H] | 419.0 |
| C-H | C#CC1[CH]C(Cl)CCC1 + [H] | 415.7 |
| C-H | C#CC1C[CH]CC(Cl)C1 + [H] | 415.2 |
| C-H | C#CC1CC[CH]C(Cl)C1 + [H] | 411.2 |
| C-H | C#CC1CCC[C](Cl)C1 + [H] | 404.2 |
| C-H | C#C[C]1CCCC(Cl)C1 + [H] | 364.8 |
| C-Cl | C#CC1C[CH]CCC1 + [Cl] | 358.7 |

## Nc1ccc(-c2ccnc(CC(=O)O)n2)cc1

| bond | radicals formed | bond dissociation enthalpy (kJ/mol) |
| --- | --- | --- |
| C-C | Nc1cc[c]cc1 + O=C(O)Cc1n[c]ccn1 | 492.9 |
| C-H | Nc1[c]cc(-c2ccnc(CC(=O)O)n2)cc1 + [H] | 475.6 |
| C-H | Nc1ccc(-c2[c]cnc(CC(=O)O)n2)cc1 + [H] | 474.9 |
| C-H | Nc1c[c]c(-c2ccnc(CC(=O)O)n2)cc1 + [H] | 466.0 |
| O-H | Nc1ccc(-c2ccnc(CC([O])=O)n2)cc1 + [H] | 462.8 |
| C-O | Nc1ccc(-c2ccnc(C[C]=O)n2)cc1 + [OH] | 460.2 |
| C-H | Nc1ccc(-c2c[c]nc(CC(=O)O)n2)cc1 + [H] | 449.8 |
| C-N | [NH2] + O=C(O)Cc1nccc(-c2cc[c]cc2)n1 | 444.7 |
| C-C | Nc1ccc(-c2ccn[c]n2)cc1 + [CH2]C(=O)O | 408.6 |
| N-H | [NH]c1ccc(-c2ccnc(CC(=O)O)n2)cc1 + [H] | 384.4 |
| C-H | Nc1ccc(-c2ccnc([CH]C(=O)O)n2)cc1 + [H] | 365.8 |
| C-C | [CH2]c1nccc(-c2ccc(N)cc2)n1 + O=[C]O | 349.3 |

## COc1nc(C(=O)O)c[nH]1

| bond | radicals formed | bond dissociation enthalpy (kJ/mol) |
| --- | --- | --- |
| C-H | COc1nc(C(=O)O)[c][nH]1 + [H] | 513.1 |
| C-C | COc1n[c]c[nH]1 + O=[C]O | 475.7 |
| C-O | C[O] + O=C(O)c1c[nH][c]n1 | 465.3 |
| O-H | COc1nc(C([O])=O)c[nH]1 + [H] | 462.7 |
| C-O | COc1nc([C]=O)c[nH]1 + [OH] | 460.1 |
| C-H | [CH2]Oc1nc(C(=O)O)c[nH]1 + [H] | 418.2 |
| N-H | COC1=NC(C(=O)O)=C[N]1 + [H] | 376.0 |
| C-O | [CH3] + [O]c1nc(C(=O)O)c[nH]1 | 244.1 |

## NC(=O)C1CCC(Cc2ccccc2)CC1

| bond | radicals formed | bond dissociation enthalpy (kJ/mol) |
| --- | --- | --- |
| C-H | NC(=O)C1CCC(Cc2cc[c]cc2)CC1 + [H] | 472.3 |
| C-H | NC(=O)C1CCC(Cc2[c]cccc2)CC1 + [H] | 470.6 |
| C-H | NC(=O)C1CCC(Cc2c[c]ccc2)CC1 + [H] | 470.4 |
| N-H | [NH]C(=O)C1CCC(Cc2ccccc2)CC1 + [H] | 467.4 |
| C-C | [CH2]C1CCC(C(N)=O)CC1 + [c]1ccccc1 | 432.3 |
| C-H | NC(=O)C1C[CH]C(Cc2ccccc2)CC1 + [H] | 414.8 |
| C-H | NC(=O)C1[CH]CC(Cc2ccccc2)CC1 + [H] | 413.1 |
| C-N | [NH2] + O=[C]C1CCC(Cc2ccccc2)CC1 | 411.1 |
| C-H | NC(=O)C1CC[C](Cc2ccccc2)CC1 + [H] | 408.1 |
| C-H | NC(=O)[C]1CCC(Cc2ccccc2)CC1 + [H] | 386.3 |
| C-H | NC(=O)C1CCC([CH]c2ccccc2)CC1 + [H] | 370.0 |
| C-C | N[C]=O + [CH]1CCC(Cc2ccccc2)CC1 | 361.7 |
| C-C | NC(=O)C1CC[CH]CC1 + [CH2]c1ccccc1 | 325.0 |

## CC(=O)Nc1ccc2nc[nH]c2c1

| bond | radicals formed | bond dissociation enthalpy (kJ/mol) |
| --- | --- | --- |
| C-H | CC(=O)Nc1ccc2n[c][nH]c2c1 + [H] | 484.7 |
| C-H | CC(=O)Nc1c[c]c2nc[nH]c2c1 + [H] | 479.6 |
| C-H | CC(=O)Nc1[c]c2[nH]cnc2cc1 + [H] | 477.0 |
| C-H | CC(=O)Nc1[c]cc2nc[nH]c2c1 + [H] | 473.8 |
| C-N | CC([NH])=O + [c]1ccc2nc[nH]c2c1 | 462.4 |
| C-H | [CH2]C(=O)Nc1ccc2nc[nH]c2c1 + [H] | 409.0 |
| N-H | CC(=O)Nc1ccc2c(c1)[N]C=N2 + [H] | 405.4 |
| N-H | CC(=O)[N]c1ccc2nc[nH]c2c1 + [H] | 396.3 |
| C-C | [CH3] + O=[C]Nc1ccc2nc[nH]c2c1 | 368.1 |
| C-N | C[C]=O + [NH]c1ccc2nc[nH]c2c1 | 343.3 |